## Bond lengths and angles of COCC=C=CCl (calculated, isolated molecules, atoms numbered as in the SMILES, hydrogens last)

bond: length (Å)
C1-O2: 1.414
O2-C3: 1.410
C3-C4: 1.508
C4=C5: 1.307
C5=C6: 1.304
C6-Cl7: 1.737

angle: value (degrees)
C1-O2-C3: 112.3
O2-C3-C4: 111.7
C3-C4-C5: 123.1
C4-C5-C6: 178.0
C5-C6-Cl7: 121.8